**Effects of one substituent, calculated (gas phase, 298.15 K, ±0.02 eV)**

Bond dissociation enthalpy:

substituent: molecule | product | bond dissociation enthalpy (eV)
- H: C#CCC(C)OC(C)=O | C#CCC(C)O[C]=O + [CH3] | 4.082
- tert-butyl: C#CCC(CC(C)(C)C)OC(C)=O | C#CCC(CC(C)(C)C)O[C]=O + [CH3] | 4.083
- acetyl: C#CCC(CC(C)=O)OC(C)=O | C#CCC(CC(C)=O)O[C]=O + [CH3] | 4.097
- chloromethyl: C#CCC(CCCl)OC(C)=O | C#CCC(CCCl)O[C]=O + [CH3] | 4.102
- dimethylamino: C#CCC(CN(C)C)OC(C)=O | C#CCC(CN(C)C)O[C]=O + [CH3] | 4.103
- cyanomethyl: C#CCC(CCC#N)OC(C)=O | C#CCC(CCC#N)O[C]=O + [CH3] | 4.116

substituent: molecule | product | bond dissociation enthalpy (eV)
- carboxy: COC(=O)CC(OC)(OC)C(=O)O | [CH2]C(=O)OC + CO[C](OC)C(=O)O | 3.283
- silyl: COC(=O)CC([SiH3])(OC)OC | [CH2]C(=O)OC + CO[C]([SiH3])OC | 3.328
- 2-hydroxyethyl: COC(=O)CC(CCO)(OC)OC | [CH2]C(=O)OC + CO[C](CCO)OC | 3.538
- methoxymethyl: COCC(CC(=O)OC)(OC)OC | COC[C](OC)OC + [CH2]C(=O)OC | 3.568
- methyl: COC(=O)CC(C)(OC)OC | [CH2]C(=O)OC + CO[C](C)OC | 3.612
- H: COC(=O)CC(OC)OC | [CH2]C(=O)OC + CO[CH]OC | 3.681
- hydroxy: COC(=O)CC(O)(OC)OC | [CH2]C(=O)OC + CO[C](O)OC | 3.786

Deprotonation enthalpy:

substituent: molecule | product | deprotonation enthalpy (eV)
- nitro: COC(=O)COC[N+](=O)[O-] | COC(=O)CO[CH-][N+](=O)[O-] | 15.341
- formyl: COC(=O)COCC=O | COC(=O)CO[CH-]C=O | 15.502
- acetyl: COC(=O)COCC(C)=O | COC(=O)CO[CH-]C(C)=O | 15.541
- carboxy: COC(=O)COCC(=O)O | COC(=O)CO[CH-]C(=O)O | 15.807
- methylsulfonyl: COC(=O)COCS(C)(=O)=O | COC(=O)CO[CH-]S(C)(=O)=O | 15.837
- methoxycarbonyl: COC(=O)COCC(=O)OC | COC(=O)[CH-]OCC(=O)OC | 15.966
- cyano: COC(=O)COCC#N | COC(=O)CO[CH-]C#N | 15.991
- carbamoyl: COC(=O)COCC(N)=O | COC(=O)CO[CH-]C(N)=O | 16.175